Distorted molecules, calculated positions (Å) and forces (meV/Å, ±9). Atoms in the order of the SMILES, hydrogens last

NC[C@@H](C[SiH3])C1CCC1:

Energy above the relaxed shape: 1096 meV

{"atoms": ["N", "C", "C", "C", "Si", "C", "C", "C", "C", "H", "H", "H", "H", "H", "H", "H", "H", "H", "H", "H", "H", "H", "H", "H", "H", "H"],
 "positions": [[0.47, 1.333, 2.02], [-0.701, 1.052, 1.189], [-0.31, 0.342, -0.105], [0.708, 1.141, -0.931], [0.195, 2.883, -1.387], [0.032, -1.067, 0.05], [-0.754, -2.105, 0.768], [-0.081, -3.162, -0.136], [0.441, -2.01, -1.02], [0.973, 2.133, 1.657], [0.18, 1.583, 2.955], [-1.362, 0.396, 1.757], [-1.281, 1.953, 0.95], [-1.228, 0.239, -0.698], [1.66, 1.182, -0.394], [0.915, 0.604, -1.86], [1.143, 3.456, -2.363], [0.179, 3.762, -0.197], [-1.161, 2.889, -1.978], [1.112, -0.989, 0.787], [-1.779, -1.91, 0.449], [-0.739, -2.267, 1.844], [-0.715, -3.915, -0.601], [0.737, -3.659, 0.385], [1.445, -2.093, -1.431], [-0.258, -1.787, -1.829]],
 "forces": [[-4.0, 39.0, 2.0], [91.0, -192.0, 111.0], [-1474.0, 878.0, -1066.0], [10.0, -234.0, 52.0], [-64.0, -12.0, 27.0], [7279.0, 770.0, 4998.0], [-1755.0, -553.0, -551.0], [135.0, -249.0, 83.0], [-1115.0, -527.0, -1490.0], [-13.0, -23.0, 8.0], [0.0, -11.0, -13.0], [-15.0, 0.0, 19.0], [35.0, -44.0, -49.0], [-399.0, 752.0, -211.0], [20.0, -45.0, 25.0], [6.0, 8.0, -11.0], [13.0, -8.0, -4.0], [4.0, 1.0, -1.0], [18.0, 0.0, 2.0], [-2489.0, -204.0, -1719.0], [-498.0, -581.0, 178.0], [205.0, 372.0, -71.0], [24.0, 42.0, 23.0], [-15.0, 21.0, -10.0], [0.0, 348.0, 235.0], [2.0, -548.0, -569.0]]}

NC(=O)C1C=CNC=C1:

Energy above the relaxed shape: 363 meV

{"atoms": ["N", "C", "O", "C", "C", "C", "N", "C", "C", "H", "H", "H", "H", "H", "H", "H", "H"],
 "positions": [[-0.849, 0.289, -2.045], [-0.829, 1.272, -1.112], [-0.951, 2.45, -1.386], [-0.594, 0.809, 0.33], [0.874, 0.976, 0.644], [1.691, -0.069, 0.807], [1.241, -1.386, 0.743], [-0.128, -1.597, 0.79], [-1.014, -0.609, 0.614], [-0.909, 0.546, -3.012], [-0.708, -0.668, -1.781], [-1.106, 1.426, 0.857], [1.276, 1.976, 0.691], [2.747, 0.052, 0.996], [1.831, -2.094, 1.139], [-0.435, -2.615, 0.979], [-2.067, -0.842, 0.671]],
 "forces": [[-10.0, 44.0, 29.0], [78.0, -198.0, -130.0], [-10.0, 56.0, 31.0], [3205.0, -3822.0, -3340.0], [65.0, -60.0, -20.0], [19.0, 37.0, 0.0], [25.0, -22.0, -6.0], [4.0, -46.0, 7.0], [26.0, -10.0, -30.0], [-2.0, -3.0, -31.0], [4.0, -4.0, -2.0], [-3352.0, 4032.0, 3494.0], [-8.0, 0.0, 4.0], [-7.0, -6.0, -3.0], [-21.0, 18.0, -8.0], [4.0, -9.0, 5.0], [-20.0, -7.0, 1.0]]}

CC(=O)C[C@H]1C=C[C@H](C(F)F)C=C1:

Energy above the relaxed shape: 562 meV

{"atoms": ["C", "C", "O", "C", "C", "C", "C", "C", "C", "F", "F", "C", "C", "H", "H", "H", "H", "H", "H", "H", "H", "H", "H", "H", "H"],
 "positions": [[0.666, 0.556, -3.984], [-0.238, 0.204, -2.879], [-1.202, -0.506, -2.963], [0.076, 0.954, -1.489], [-0.745, 0.331, -0.342], [-0.26, -1.059, -0.004], [0.267, -1.424, 1.13], [0.452, -0.516, 2.328], [-0.181, -1.068, 3.507], [0.061, -0.265, 4.596], [0.302, -2.284, 3.832], [-0.004, 0.876, 2.012], [-0.603, 1.192, 0.832], [0.801, 1.686, -4.05], [1.647, 0.154, -3.826], [0.279, 0.171, -4.948], [1.119, 0.874, -1.351], [-0.186, 1.94, -1.652], [-1.794, 0.271, -0.589], [-0.396, -1.804, -0.804], [0.619, -2.455, 1.265], [1.55, -0.463, 2.533], [-1.296, -1.168, 3.407], [0.042, 1.582, 2.824], [-0.958, 2.238, 0.763]],
 "forces": [[-80.0, 1335.0, -1671.0], [-113.0, 1363.0, 2347.0], [-251.0, -503.0, -387.0], [-1454.0, -3428.0, -1604.0], [992.0, -495.0, 199.0], [-989.0, 88.0, -2377.0], [889.0, -959.0, 1882.0], [2103.0, 666.0, -2213.0], [-2137.0, -237.0, 1799.0], [-57.0, -93.0, -224.0], [266.0, -320.0, -92.0], [-1193.0, -305.0, -1004.0], [556.0, 1630.0, 2345.0], [-268.0, -1403.0, 121.0], [573.0, -283.0, 207.0], [208.0, 269.0, 573.0], [1219.0, 33.0, 554.0], [-488.0, 2190.0, -221.0], [-299.0, 48.0, -542.0], [201.0, 383.0, 425.0], [-238.0, 420.0, -70.0], [-609.0, -169.0, 101.0], [949.0, 143.0, 75.0], [41.0, 277.0, -29.0], [182.0, -650.0, -194.0]]}

C=CC[C@@H](C=C)C[C@@H](C=C)COC:

Energy above the relaxed shape: 9906 meV

{"atoms": ["C", "C", "C", "C", "C", "C", "C", "C", "C", "C", "C", "O", "C", "H", "H", "H", "H", "H", "H", "H", "H", "H", "H", "H", "H", "H", "H", "H", "H", "H", "H", "H", "H"],
 "positions": [[1.473, 3.497, 1.794], [1.588, 2.807, 0.798], [2.158, 1.624, 0.415], [1.278, 0.484, -0.285], [2.393, -0.559, -0.727], [2.146, -0.951, -1.979], [0.364, 0.046, 0.761], [-0.478, -1.11, 0.353], [-1.449, -1.425, 1.766], [-1.394, -2.614, 1.957], [-1.635, -0.444, -0.656], [-2.46, -1.418, -1.17], [-3.306, -1.004, -2.105], [2.217, 3.084, 2.831], [1.052, 4.318, 2.114], [1.041, 3.393, -0.134], [3.028, 1.786, -0.501], [2.765, 1.347, 1.154], [0.92, 1.051, -1.068], [2.77, -1.265, 0.116], [2.701, -1.943, -2.381], [1.823, -0.384, -2.772], [-0.201, 0.998, 1.235], [0.837, -0.296, 1.543], [-0.154, -1.794, -0.175], [-2.298, -0.688, 2.003], [-1.761, -3.178, 2.854], [-0.852, -3.639, 1.546], [-1.024, 0.068, -1.629], [-2.303, 0.426, -0.239], [-3.946, -1.705, -2.606], [-2.824, -0.607, -2.963], [-3.859, 0.01, -1.636]],
 "forces": [[5008.0, -1665.0, 10060.0], [-3966.0, 2042.0, -9588.0], [2910.0, -1900.0, -6274.0], [5699.0, 1649.0, 2975.0], [-3964.0, -668.0, 1539.0], [4382.0, -4707.0, -155.0], [-3452.0, 2075.0, -2283.0], [-10245.0, 10331.0, 5521.0], [644.0, 8681.0, -6465.0], [869.0, -14212.0, 4549.0], [2226.0, 1815.0, -1494.0], [1180.0, -2672.0, 1699.0], [-2312.0, 4605.0, -279.0], [-2199.0, 859.0, -2668.0], [-2392.0, 4199.0, 474.0], [816.0, -1566.0, 1706.0], [-2236.0, 233.0, 2291.0], [2220.0, -2231.0, 3259.0], [-1321.0, 308.0, -2044.0], [-326.0, 1405.0, -1755.0], [-1213.0, 2240.0, 905.0], [-1453.0, 1458.0, -1201.0], [615.0, -2217.0, -1420.0], [3322.0, -1500.0, 4210.0], [3634.0, -7251.0, -4124.0], [2023.0, -986.0, 186.0], [-1039.0, 1221.0, -342.0], [-331.0, 3513.0, -263.0], [-1413.0, -1058.0, 2350.0], [1376.0, -1380.0, -178.0], [-685.0, -884.0, 1066.0], [1170.0, 809.0, -895.0], [454.0, -2548.0, -1360.0]]}

O=C(CO)C(=O)C(F)F:

Energy above the relaxed shape: 2252 meV

{"atoms": ["O", "C", "C", "O", "C", "O", "C", "F", "F", "H", "H", "H", "H"],
 "positions": [[0.419, 1.087, -0.912], [0.055, 0.594, 0.008], [0.282, 1.085, 1.532], [0.863, 2.289, 1.307], [-0.621, -0.739, -0.048], [-1.378, -1.234, 0.642], [-0.307, -1.507, -1.447], [1.021, -1.736, -1.333], [-1.024, -2.713, -1.551], [0.808, 0.353, 2.083], [-0.68, 1.212, 1.739], [1.048, 2.569, 0.51], [-0.552, -0.944, -2.316]],
 "forces": [[3331.0, 5405.0, -8750.0], [-2231.0, -5646.0, 10976.0], [1831.0, 70.0, -6147.0], [167.0, 392.0, 8440.0], [2045.0, -345.0, -6784.0], [-3747.0, -1830.0, 4874.0], [-719.0, -675.0, 1739.0], [74.0, -550.0, -638.0], [1342.0, 1778.0, 547.0], [650.0, -483.0, 728.0], [-4035.0, 329.0, 2223.0], [1155.0, 1165.0, -6468.0], [135.0, 390.0, -741.0]]}

OC/C=C\[C@@H](O)Br:

Energy above the relaxed shape: 1890 meV

{"atoms": ["O", "C", "C", "C", "C", "O", "Br", "H", "H", "H", "H", "H", "H", "H"],
 "positions": [[0.149, 1.71, 0.402], [0.887, 1.17, -0.471], [0.145, 0.013, -1.159], [-0.428, -1.061, -0.748], [-0.569, -1.431, 0.757], [0.066, -0.502, 1.612], [-2.452, -1.257, 1.293], [0.708, 2.398, 0.684], [1.264, 1.807, -1.323], [1.812, 0.666, 0.007], [0.095, -0.043, -2.398], [-1.017, -1.639, -1.4], [-0.374, -2.377, 1.037], [-0.134, 0.406, 1.412]],
 "forces": [[-4043.0, 3460.0, 3715.0], [5015.0, -5899.0, -5997.0], [1513.0, 2048.0, -5270.0], [-1477.0, -2190.0, 4259.0], [-632.0, 5610.0, -985.0], [974.0, -2680.0, 145.0], [-962.0, -334.0, -334.0], [150.0, 1857.0, 1528.0], [-447.0, -143.0, 992.0], [-869.0, 750.0, -734.0], [359.0, 1013.0, 3200.0], [-254.0, -882.0, -742.0], [1181.0, -3001.0, 726.0], [-508.0, 388.0, -503.0]]}

O=[N+]([O-])O[C@@H]1C[C@H](C2CC2)CO1:

Energy above the relaxed shape: 1694 meV

{"atoms": ["O", "N", "O", "O", "C", "C", "C", "C", "C", "C", "C", "O", "H", "H", "H", "H", "H", "H", "H", "H", "H", "H", "H"],
 "positions": [[1.241, -4.237, 1.691], [0.192, -3.681, 1.469], [-1.009, -3.908, 1.88], [0.32, -2.572, 0.544], [-0.847, -1.698, 0.42], [-0.507, -0.812, -0.74], [-0.239, 0.592, -0.085], [0.686, 1.398, -0.673], [0.354, 2.278, -1.882], [0.647, 2.916, -0.555], [-0.071, 0.191, 1.312], [-0.906, -0.918, 1.598], [-1.687, -2.266, 0.379], [0.472, -1.085, -1.139], [-1.169, -0.911, -1.444], [-1.328, 1.13, -0.161], [1.67, 0.95, -0.743], [1.104, 2.415, -2.594], [-0.673, 2.295, -2.255], [1.484, 3.527, -0.395], [-0.241, 3.352, -0.04], [0.943, -0.047, 1.458], [-0.441, 1.023, 2.013]],
 "forces": [[-1698.0, 636.0, -149.0], [-2852.0, 46.0, 565.0], [4144.0, 376.0, -1104.0], [246.0, -949.0, 247.0], [2689.0, 865.0, 1871.0], [4737.0, 860.0, 3502.0], [-8440.0, -2140.0, 82.0], [3954.0, 3609.0, -2853.0], [-918.0, -192.0, 1236.0], [-2482.0, -321.0, 590.0], [-1414.0, 2142.0, 2807.0], [-119.0, -168.0, -1372.0], [-2364.0, -1628.0, -284.0], [-124.0, -454.0, -113.0], [-3733.0, 108.0, -3958.0], [2265.0, -930.0, 280.0], [288.0, 186.0, 60.0], [910.0, -97.0, -1112.0], [404.0, -42.0, 221.0], [1293.0, 297.0, -56.0], [725.0, -650.0, -338.0], [1451.0, -354.0, 692.0], [1037.0, -1203.0, -812.0]]}

FC(F)/C=C\C=C/c1ccncc1:

Energy above the relaxed shape: 1357 meV

{"atoms": ["F", "C", "F", "C", "C", "C", "C", "C", "C", "C", "N", "C", "C", "H", "H", "H", "H", "H", "H", "H", "H", "H"],
 "positions": [[2.877, 3.551, 1.305], [1.896, 3.366, 0.396], [2.177, 4.262, -0.617], [1.947, 2.057, -0.258], [0.964, 1.16, -0.292], [-0.438, 1.297, 0.161], [-1.265, 0.349, 0.308], [-1.117, -1.09, 0.129], [-0.02, -1.78, 0.51], [0.041, -3.064, 0.223], [-0.845, -3.844, -0.423], [-1.94, -3.099, -0.762], [-2.138, -1.794, -0.59], [0.89, 3.57, 0.785], [2.969, 1.752, -0.742], [1.26, 0.153, -0.764], [-0.675, 2.329, 0.472], [-2.302, 0.709, 0.689], [0.746, -1.301, 1.092], [0.886, -3.766, 0.538], [-2.715, -3.766, -1.258], [-3.003, -1.3, -0.867]],
 "forces": [[-396.0, -224.0, 274.0], [-79.0, 527.0, -1375.0], [-302.0, 426.0, 375.0], [2471.0, -1477.0, -518.0], [-150.0, -2293.0, -969.0], [4778.0, 4285.0, -154.0], [-5643.0, -2086.0, 1854.0], [-2023.0, 845.0, -1889.0], [717.0, 2541.0, 1298.0], [2431.0, -6864.0, -221.0], [-930.0, 2585.0, 345.0], [-1151.0, -4855.0, -1863.0], [2342.0, 1675.0, 2107.0], [606.0, 380.0, 323.0], [-1995.0, 830.0, 1098.0], [-716.0, 1641.0, 629.0], [-358.0, -714.0, -359.0], [1614.0, -965.0, -755.0], [234.0, 39.0, 40.0], [-689.0, 1710.0, -154.0], [779.0, 1237.0, 535.0], [-1538.0, 756.0, -622.0]]}